Reaction thermochemistry (computed, isolated molecules, 298.15 K, from a machine-learned potential, ±0.03 eV)

reaction	type	ΔH (eV)	Gibbs energy of reaction (eV)
CC(C)CNC(=O)C(N)Cc1ccccc1 + chlorine (ClCl) -> CC(C)CNC(=O)C(N)Cc1cccc(Cl)c1 + hydrogen chloride (Cl)	chlorination of the aromatic ring	-1.213	-1.205
CC(C)CNC(=O)C(N)Cc1ccccc1 + chlorine (ClCl) -> CC(CCl)CNC(=O)C(N)Cc1ccccc1 + hydrogen chloride (Cl)	chlorination of a saturated carbon	-1.254	-1.201
CC(C)CNC(=O)C(N)Cc1ccccc1 + nitric acid (O[N+](=O)[O-]) -> CC(C)CNC(=O)C(N)Cc1cccc([N+](=O)[O-])c1 + water (O)	nitration of the aromatic ring with nitric acid	-1.274	-1.200
CC(C)CNC(=O)C(N)Cc1ccccc1 + nitric acid (O[N+](=O)[O-]) -> CC(C)CNC(=O)C(N)Cc1ccc([N+](=O)[O-])cc1 + water (O)	nitration of the aromatic ring with nitric acid	-1.238	-1.191
CC(C)CNC(=O)C(N)O -> CC(C)CNC(=O)C(N)=O + hydrogen ([H][H])	loss of hydrogen from the alcohol	0.073	-0.313
CC(C)CNC(=O)C(N)O + methane (C) -> propane (CCC) + CCNC(=O)C(N)O	exchange of groups with methane	0.214	0.128
CC(C)CNC(=O)C(N)O + chlorine (ClCl) -> CC(C)CNC(=O)C(N)(O)Cl + hydrogen chloride (Cl)	chlorination of a saturated carbon	-1.415	-1.373
CC(C)CNC(=O)C(N)O + chlorine (ClCl) -> CC(CCl)CNC(=O)C(N)O + hydrogen chloride (Cl)	chlorination of a saturated carbon	-1.272	-1.231
CC(C)CNC(=O)C(N)S(C)(=O)=O + chlorine (ClCl) -> CC(C)CNC(=O)C(N)S(=O)(=O)CCl + hydrogen chloride (Cl)	chlorination of a saturated carbon	-0.992	-0.945
CC(C)CNC(=O)C(N)S(C)(=O)=O + chlorine (ClCl) -> CC(C)(Cl)CNC(=O)C(N)S(C)(=O)=O + hydrogen chloride (Cl)	chlorination of a saturated carbon	-1.498	-1.445
CC(C)CNC(=O)C(N)S(C)(=O)=O + methane (C) -> isobutane (CC(C)C) + CNC(=O)C(N)S(C)(=O)=O	exchange of groups with methane	0.239	0.125
CC(C)CNC(=O)C(N)S(C)(=O)=O + water (O) -> CC(C)CN + CS(=O)(=O)C(N)C(=O)O	hydrolysis of the C(=O)-N bond	0.553	0.470
CC(C)CNC(=O)C(N)[N+](=O)[O-] + chlorine (ClCl) -> CC(C)CNC(=O)C(N)(Cl)[N+](=O)[O-] + hydrogen chloride (Cl)	chlorination of a saturated carbon	-1.093	-1.066
CC(C)CNC(=O)C(N)[N+](=O)[O-] + methane (C) -> CC(C)CNC=O + CC(N)[N+](=O)[O-]	exchange of groups with methane	0.241	0.111
CC(C)CNC(=O)C(N)[N+](=O)[O-] + chlorine (ClCl) -> CC(C)(Cl)CNC(=O)C(N)[N+](=O)[O-] + hydrogen chloride (Cl)	chlorination of a saturated carbon	-1.423	-1.367
CC(C)CNC(=O)C(N)[N+](=O)[O-] + 3 hydrogen ([H][H]) -> CC(C)CNC(=O)C(N)N + 2 water (O)	reduction of the nitro group with hydrogen	-4.612	-4.478
CC(N)C(=O)NCBr + chlorine (ClCl) -> CC(N)C(=O)NC(Cl)Br + hydrogen chloride (Cl)	chlorination of a saturated carbon	-1.096	-1.071
CC(N)C(=O)NCBr + ammonia (N) -> CC(N)C(=O)NCN + hydrogen bromide (Br)	exchange of bromine for amino	0.089	0.114
CC(N)C(=O)NCBr + methane (C) -> CC(C)N + O=CNCBr	exchange of groups with methane	0.522	0.420
CC(N)C(=O)NCBr + hydrogen chloride (Cl) -> CC(N)C(=O)NCCl + hydrogen bromide (Br)	exchange of bromine for chlorine	0.097	0.091
CC(N)C(=O)NCC(=O)O + chlorine (ClCl) -> CC(N)(Cl)C(=O)NCC(=O)O + hydrogen chloride (Cl)	chlorination of a saturated carbon	-1.353	-1.349
CC(N)C(=O)NCC(=O)O + methylamine (CN) -> CNC(=O)CNC(=O)C(C)N + water (O)	condensation of the acid with methylamine	-0.266	-0.281
CC(N)C(=O)NCC(=O)O + chlorine (ClCl) -> NC(CCl)C(=O)NCC(=O)O + hydrogen chloride (Cl)	chlorination of a saturated carbon	-1.229	-1.222
CC(N)C(=O)NCC(=O)O + methanol (CO) -> COC(=O)CNC(=O)C(C)N + water (O)	esterification with methanol	-0.202	-0.190
CC(N)C(=O)NCC(C)(C)C + methane (C) -> CC(C)(C)CNC=O + CC(C)N	exchange of groups with methane	0.451	0.343
CC(N)C(=O)NCC(C)(C)C + chlorine (ClCl) -> CC(N)C(=O)NC(Cl)C(C)(C)C + hydrogen chloride (Cl)	chlorination of a saturated carbon	-1.349	-1.321
CC(N)C(=O)NCC(C)(C)C + chlorine (ClCl) -> CC(N)C(=O)NCC(C)(C)CCl + hydrogen chloride (Cl)	chlorination of a saturated carbon	-1.236	-1.206
CC(N)C(=O)NCC(C)(C)C + methane (C) -> ethane (CC) + CC(C)(C)CNC(=O)CN	exchange of groups with methane	0.256	0.201
CC(N)C(=O)NCC(F)(F)F + chlorine (ClCl) -> CC(N)C(=O)NC(Cl)C(F)(F)F + hydrogen chloride (Cl)	chlorination of a saturated carbon	-1.143	-1.106
CC(N)C(=O)NCC(F)(F)F + methane (C) -> CCNC(=O)C(C)N + fluoroform (FC(F)F)	exchange of groups with methane	0.332	0.249
CC(N)C(=O)NCC(F)(F)F + water (O) -> alanine (CC(N)C(=O)O) + NCC(F)(F)F	hydrolysis of the C(=O)-N bond	0.266	0.191
CC(N)C(=O)NCC(F)(F)F + chlorine (ClCl) -> CC(N)(Cl)C(=O)NCC(F)(F)F + hydrogen chloride (Cl)	chlorination of a saturated carbon	-1.346	-1.310